Calculated vibrations of CNS(=O)(=O)CCO, C3H9NO3S (isolated molecules, harmonic)

Frequencies (harmonic, cm-1): 65, 83, 143, 180, 217, 237, 300, 351, 426, 459, 488, 527, 560, 598, 715, 850, 876, 949, 1050, 1098, 1103, 1148, 1165, 1171, 1204, 1220, 1334, 1372, 1399, 1432, 1435, 1458, 1469, 1501, 1517, 1524, 3028, 3055, 3068, 3106, 3132, 3134, 3151, 3579, 3774
Zero-point energy: 362.8 kJ/mol
Entropy at 298.15 K (vibrations below 60 cm^-1 counted as 60): 394.3 J/(mol K)
Rotational constants (GHz): 2.978, 1.262, 1.139